Calculated positions (Å), relaxed molecules. Atoms in the order of the SMILES, hydrogens last

**[SiH3]/C=C/C=C\Br**

{"atoms": ["Si", "C", "C", "C", "C", "Br", "H", "H", "H", "H", "H", "H", "H"],
 "positions": [[0.199, 2.505, -0.419], [0.049, 0.697, -0.799], [-0.019, -0.245, 0.16], [-0.137, -1.663, -0.123], [-0.208, -2.65, 0.776], [-0.165, -2.385, 2.638], [1.441, 3.056, -0.998], [-0.937, 3.254, -0.991], [0.219, 2.676, 1.046], [0.014, 0.363, -1.833], [0.013, 0.041, 1.206], [-0.171, -1.959, -1.166], [-0.296, -3.689, 0.505]]}

Bonds of each atom but hydrogen, with their lengths:
Si1: C2 1.854, H7 1.477, H8 1.476, H9 1.475
C2: Si1 1.854, C3 1.346, H10 1.087
C3: C2 1.346, C4 1.451, H11 1.085
C4: C3 1.451, C5 1.337, H12 1.085
C5: C4 1.337, Br6 1.881, H13 1.077
Br6: C5 1.881

Double bonds: C2=C3, C4=C5

Angles: Si1–C2–C3 123°, C2–C3–C4 123°, C3–C4–C5 126°, C4–C5–Br6 124°

**CC(=O)O[C@H]1CC[C@H](C(C)C)C1**

{"atoms": ["C", "C", "O", "O", "C", "C", "C", "C", "C", "C", "C", "C", "H", "H", "H", "H", "H", "H", "H", "H", "H", "H", "H", "H", "H", "H", "H", "H", "H", "H"],
 "positions": [[2.041, 3.74, -0.35], [2.111, 2.548, 0.558], [2.673, 2.518, 1.625], [1.457, 1.501, 0.029], [1.458, 0.294, 0.83], [0.402, 0.384, 1.936], [-0.86, -0.307, 1.373], [-0.551, -0.636, -0.097], [-1.326, -1.83, -0.645], [-2.83, -1.592, -0.566], [-0.922, -2.149, -2.08], [0.969, -0.812, -0.085], [2.623, 4.551, 0.074], [2.418, 3.478, -1.335], [1.004, 4.048, -0.464], [2.465, 0.151, 1.213], [0.766, -0.122, 2.83], [0.233, 1.422, 2.209], [-1.749, 0.313, 1.479], [-1.051, -1.237, 1.913], [-0.785, 0.238, -0.715], [-1.08, -2.694, -0.016], [-3.105, -0.719, -1.163], [-3.16, -1.417, 0.456], [-3.38, -2.448, -0.956], [-1.118, -1.291, -2.726], [-1.494, -2.993, -2.465], [0.135, -2.395, -2.16], [1.219, -1.776, 0.369], [1.438, -0.761, -1.065]]}

Bonds of each atom but hydrogen, with their lengths:
C1: C2 1.500, H13 1.085, H14 1.087, H15 1.088
C2: C1 1.500, O3 1.206, O4 1.343
O3: C2 1.206
O4: C2 1.343, C5 1.449
C5: O4 1.449, C6 1.532, C12 1.516, H16 1.087
C6: C5 1.532, C7 1.545, H17 1.090, H18 1.087
C7: C6 1.545, C8 1.538, H19 1.089, H20 1.092
C8: C7 1.538, C9 1.525, C12 1.530, H21 1.096
C9: C8 1.525, C10 1.525, C11 1.525, H22 1.097
C10: C9 1.525, H23 1.093, H24 1.088, H25 1.090
C11: C9 1.525, H26 1.092, H27 1.090, H28 1.088
C12: C5 1.516, C8 1.530, H29 1.094, H30 1.088

Double bond: C2=O3

Angles: C1–C2–O3 125°, C1–C2–O4 111°, O3–C2–O4 124°, C2–O4–C5 116°, O4–C5–C6 110°, O4–C5–C12 106°, C6–C5–C12 105°, C5–C6–C7 106°, C6–C7–C8 106°, C7–C8–C9 114°, C7–C8–C12 103°, C9–C8–C12 115°, C8–C9–C10 111°, C8–C9–C11 112°, C10–C9–C11 110°, C5–C12–C8 104°

**Nc1ccc(-c2cc(C3CC3)no2)cc1**

{"atoms": ["N", "C", "C", "C", "C", "C", "C", "C", "C", "C", "C", "N", "O", "C", "C", "H", "H", "H", "H", "H", "H", "H", "H", "H", "H", "H", "H"],
 "positions": [[4.174, -0.107, -3.352], [3.065, 0.074, -2.531], [2.822, -0.795, -1.463], [1.688, -0.649, -0.683], [0.764, 0.366, -0.942], [-0.426, 0.513, -0.117], [-0.941, -0.207, 0.918], [-2.131, 0.491, 1.264], [-3.109, 0.177, 2.314], [-3.437, -1.265, 2.605], [-2.636, -0.471, 3.589], [-2.314, 1.54, 0.5], [-1.23, 1.557, -0.382], [1.01, 1.234, -2.008], [2.143, 1.089, -2.792], [4.952, -0.573, -2.917], [4.465, 0.714, -3.854], [3.526, -1.589, -1.25], [1.524, -1.329, 0.141], [-0.54, -1.098, 1.365], [-3.915, 0.892, 2.39], [-2.923, -2.013, 2.018], [-4.461, -1.499, 2.849], [-1.579, -0.681, 3.669], [-3.112, -0.164, 4.507], [0.307, 2.026, -2.221], [2.316, 1.768, -3.617]]}

Bonds of each atom but hydrogen, with their lengths:
N1: C2 1.392, H16 1.006, H17 1.005
C2: N1 1.392, C3 1.398, C15 1.396
C3: C2 1.398, C4 1.384, H18 1.082
C4: C3 1.384, C5 1.397, H19 1.081
C5: C4 1.397, C6 1.455, C14 1.397
C6: C5 1.455, C7 1.362, O13 1.344
C7: C6 1.362, C8 1.422, H20 1.074
C8: C7 1.422, C9 1.469, N12 1.311
C9: C8 1.469, C10 1.507, C11 1.506, H21 1.080
C10: C9 1.507, C11 1.497, H22 1.081, H23 1.078
C11: C9 1.506, C10 1.497, H24 1.081, H25 1.079
N12: C8 1.311, O13 1.398
O13: C6 1.344, N12 1.398
C14: C5 1.397, C15 1.385, H26 1.080
C15: C2 1.396, C14 1.385, H27 1.082

Aromatic bonds: C2:C3, C2:C15, C3:C4, C4:C5, C5:C14, C6:C7, C6:O13, C7:C8, C8:N12, N12:O13, C14:C15

Angles: N1–C2–C3 121°, N1–C2–C15 121°, C3–C2–C15 119°, C2–C3–C4 120°, C3–C4–C5 121°, C4–C5–C6 121°, C4–C5–C14 118°, C6–C5–C14 121°, C5–C6–C7 133°, C5–C6–O13 117°, C7–C6–O13 110°, C6–C7–C8 104°, C7–C8–C9 129°, C7–C8–N12 112°, C9–C8–N12 120°, C8–C9–C10 119°, C8–C9–C11 119°, C10–C9–C11 60°, C9–C10–C11 60°, C9–C11–C10 60°, C8–N12–O13 106°, C6–O13–N12 109°, C5–C14–C15 121°, C2–C15–C14 121°

**C[S@](=O)c1ccc(CCO)o1**

{"atoms": ["C", "S", "O", "C", "C", "C", "C", "C", "C", "O", "O", "H", "H", "H", "H", "H", "H", "H", "H", "H", "H"],
 "positions": [[2.109, 2.157, 1.14], [0.467, 2.145, 1.87], [0.524, 1.19, 2.997], [-0.34, 1.361, 0.517], [-1.495, 1.673, -0.123], [-1.732, 0.612, -1.051], [-0.711, -0.274, -0.901], [-0.396, -1.591, -1.506], [-0.383, -2.724, -0.479], [0.724, -2.661, 0.394], [0.154, 0.175, 0.057], [2.396, 1.133, 0.909], [2.772, 2.578, 1.89], [2.1, 2.776, 0.245], [-2.099, 2.545, 0.057], [-2.557, 0.511, -1.734], [-1.151, -1.797, -2.266], [0.578, -1.557, -1.997], [-1.326, -2.727, 0.075], [-0.296, -3.675, -1.002], [0.662, -1.851, 0.908]]}

Bonds of each atom but hydrogen, with their lengths:
C1: S2 1.797, H12 1.088, H13 1.086, H14 1.088
S2: C1 1.797, O3 1.478, C4 1.760
O3: S2 1.478
C4: S2 1.760, C5 1.357, O11 1.365
C5: C4 1.357, C6 1.429, H15 1.076
C6: C5 1.429, C7 1.360, H16 1.076
C7: C6 1.360, C8 1.483, O11 1.367
C8: C7 1.483, C9 1.529, H17 1.091, H18 1.091
C9: C8 1.529, O10 1.411, H19 1.094, H20 1.089
O10: C9 1.411, H21 0.961
O11: C4 1.365, C7 1.367

Double bond: S2=O3
Aromatic bonds: C4:C5, C4:O11, C5:C6, C6:C7, C7:O11

Angles: C1–S2–O3 106°, C1–S2–C4 96°, O3–S2–C4 108°, S2–C4–C5 131°, S2–C4–O11 119°, C5–C4–O11 110°, C4–C5–C6 106°, C5–C6–C7 107°, C6–C7–C8 134°, C6–C7–O11 110°, C8–C7–O11 116°, C7–C8–C9 113°, C8–C9–O10 113°, C4–O11–C7 107°

**O=C1N[C@H](Oc2ccccc2)[C@@H]1S**

{"atoms": ["O", "C", "N", "C", "O", "C", "C", "C", "C", "C", "C", "C", "S", "H", "H", "H", "H", "H", "H", "H", "H", "H"],
 "positions": [[3.401, 3.047, 1.01], [2.385, 2.435, 0.868], [1.471, 1.914, 1.755], [0.59, 1.339, 0.777], [0.579, -0.058, 0.892], [-0.415, -0.732, 0.225], [-1.143, -0.19, -0.828], [-2.129, -0.963, -1.44], [-2.378, -2.26, -1.018], [-1.631, -2.794, 0.029], [-0.654, -2.034, 0.655], [1.534, 1.939, -0.322], [2.283, 0.85, -1.521], [1.426, 1.927, 2.76], [-0.432, 1.721, 0.791], [-0.935, 0.803, -1.197], [-2.692, -0.541, -2.26], [-3.14, -2.853, -1.501], [-1.813, -3.805, 0.365], [-0.069, -2.428, 1.473], [1.089, 2.766, -0.873], [2.669, -0.081, -0.641]]}

Bonds of each atom but hydrogen, with their lengths:
O1: C2 1.195
C2: O1 1.195, N3 1.376, C12 1.545
N3: C2 1.376, C4 1.436, H14 1.006
C4: N3 1.436, O5 1.402, C12 1.568, H15 1.091
O5: C4 1.402, C6 1.374
C6: O5 1.374, C7 1.390, C11 1.392
C7: C6 1.390, C8 1.394, H16 1.080
C8: C7 1.394, C9 1.386, H17 1.080
C9: C8 1.386, C10 1.393, H18 1.080
C10: C9 1.393, C11 1.387, H19 1.081
C11: C6 1.392, C10 1.387, H20 1.080
C12: C2 1.545, C4 1.568, S13 1.785, H21 1.089
S13: C12 1.785, H22 1.338

Double bond: O1=C2
Aromatic bonds: C6:C7, C6:C11, C7:C8, C8:C9, C9:C10, C10:C11

Angles: O1–C2–N3 133°, O1–C2–C12 136°, N3–C2–C12 91°, C2–N3–C4 97°, N3–C4–O5 110°, N3–C4–C12 87°, O5–C4–C12 116°, C4–O5–C6 117°, O5–C6–C7 124°, O5–C6–C11 116°, C7–C6–C11 121°, C6–C7–C8 119°, C7–C8–C9 121°, C8–C9–C10 119°, C9–C10–C11 120°, C6–C11–C10 120°, C2–C12–C4 85°, C2–C12–S13 119°, C4–C12–S13 119°

**C[C@H](CCS)N[N+](=O)[O-]**

{"atoms": ["C", "C", "C", "C", "S", "N", "N", "O", "O", "H", "H", "H", "H", "H", "H", "H", "H", "H", "H"],
 "positions": [[-0.978, 1.446, 0.878], [-0.738, 0.51, -0.295], [-0.611, -0.963, 0.115], [0.277, -1.271, 1.313], [2.024, -0.782, 1.165], [0.431, 1.022, -1.012], [0.729, 0.415, -2.213], [-0.193, -0.067, -2.851], [1.901, 0.45, -2.555], [-0.106, 1.499, 1.529], [-1.196, 2.449, 0.521], [-1.823, 1.094, 1.468], [-1.57, 0.586, -0.99], [-0.283, -1.544, -0.749], [-1.616, -1.319, 0.357], [-0.069, -0.747, 2.204], [0.237, -2.335, 1.534], [2.295, -1.479, 0.054], [1.288, 1.038, -0.47]]}

Bonds of each atom but hydrogen, with their lengths:
C1: C2 1.520, H10 1.089, H11 1.087, H12 1.089
C2: C1 1.520, C3 1.534, N6 1.464, H13 1.087
C3: C2 1.534, C4 1.523, H14 1.092, H15 1.093
C4: C3 1.523, S5 1.820, H16 1.090, H17 1.087
S5: C4 1.820, H18 1.339
N6: C2 1.464, N7 1.378, H19 1.014
N7: N6 1.378, O8 1.220, O9 1.221
O8: N7 1.220
O9: N7 1.221

Double bond: N7=O8

Angles: C1–C2–C3 113°, C1–C2–N6 107°, C3–C2–N6 114°, C2–C3–C4 117°, C3–C4–S5 116°, C2–N6–N7 116°, N6–N7–O8 118°, N6–N7–O9 116°, O8–N7–O9 126°

**Cc1ccc(/C(C[N+](=O)[O-])=N/O)cc1**

{"atoms": ["C", "C", "C", "C", "C", "C", "C", "N", "O", "O", "N", "O", "C", "C", "H", "H", "H", "H", "H", "H", "H", "H", "H", "H"],
 "positions": [[-2.9, -0.358, 2.866], [-1.906, -0.201, 1.752], [-0.536, -0.259, 1.991], [0.38, -0.11, 0.955], [-0.059, 0.095, -0.35], [0.908, 0.225, -1.454], [2.257, 0.84, -1.232], [3.357, -0.182, -1.285], [4.443, 0.2, -1.681], [3.098, -1.302, -0.879], [0.546, -0.179, -2.616], [1.566, 0.012, -3.55], [-1.434, 0.153, -0.6], [-2.339, 0.007, 0.439], [-3.517, -1.243, 2.715], [-2.398, -0.456, 3.827], [-3.566, 0.502, 2.917], [-0.178, -0.429, 2.997], [1.438, -0.192, 1.168], [2.493, 1.569, -2.0], [2.334, 1.294, -0.249], [1.192, -0.362, -4.35], [-1.779, 0.317, -1.61], [-3.4, 0.061, 0.231]]}

Bonds of each atom but hydrogen, with their lengths:
C1: C2 1.501, H15 1.089, H16 1.089, H17 1.089
C2: C1 1.501, C3 1.392, C14 1.398
C3: C2 1.392, C4 1.391, H18 1.081
C4: C3 1.391, C5 1.392, H19 1.082
C5: C4 1.392, C6 1.473, C13 1.399
C6: C5 1.473, C7 1.499, N11 1.282
C7: C6 1.499, N8 1.502, H20 1.085, H21 1.086
N8: C7 1.502, O9 1.217, O10 1.219
O9: N8 1.217
O10: N8 1.219
N11: C6 1.282, O12 1.396
O12: N11 1.396, H22 0.959
C13: C5 1.399, C14 1.386, H23 1.080
C14: C2 1.398, C13 1.386, H24 1.083

Double bonds: C6=N11, N8=O9
Aromatic bonds: C2:C3, C2:C14, C3:C4, C4:C5, C5:C13, C13:C14

Angles: C1–C2–C3 121°, C1–C2–C14 120°, C3–C2–C14 118°, C2–C3–C4 121°, C3–C4–C5 120°, C4–C5–C6 121°, C4–C5–C13 119°, C6–C5–C13 121°, C5–C6–C7 121°, C5–C6–N11 118°, C7–C6–N11 121°, C6–C7–N8 112°, C7–N8–O9 117°, C7–N8–O10 117°, O9–N8–O10 126°, C6–N11–O12 111°, C5–C13–C14 120°, C2–C14–C13 121°

**C#CCCC(=O)O[C@H](C=C)N(C)C**

{"atoms": ["C", "C", "C", "C", "C", "O", "O", "C", "C", "C", "N", "C", "C", "H", "H", "H", "H", "H", "H", "H", "H", "H", "H", "H", "H", "H", "H", "H"],
 "positions": [[-3.309, -0.597, -1.787], [-3.307, 0.093, -0.798], [-3.249, 0.943, 0.389], [-1.842, 1.49, 0.619], [-0.882, 0.385, 0.992], [-1.18, -0.558, 1.681], [0.336, 0.609, 0.479], [1.364, -0.406, 0.728], [2.616, 0.299, 1.152], [2.725, 1.598, 1.414], [1.578, -1.235, -0.411], [2.005, -0.515, -1.602], [0.447, -2.104, -0.701], [-3.327, -1.212, -2.651], [-3.556, 0.366, 1.261], [-3.947, 1.772, 0.275], [-1.854, 2.195, 1.452], [-1.471, 2.014, -0.259], [0.993, -1.034, 1.535], [3.468, -0.36, 1.261], [1.884, 2.267, 1.303], [3.665, 2.015, 1.743], [2.855, 0.12, -1.369], [1.207, 0.109, -2.021], [2.307, -1.24, -2.356], [0.146, -2.628, 0.203], [0.749, -2.835, -1.449], [-0.421, -1.554, -1.085]]}

Bonds of each atom but hydrogen, with their lengths:
C1: C2 1.206, H14 1.061
C2: C1 1.206, C3 1.461
C3: C2 1.461, C4 1.527, H15 1.090, H16 1.090
C4: C3 1.527, C5 1.511, H17 1.091, H18 1.088
C5: C4 1.511, O6 1.205, O7 1.340
O6: C5 1.205
O7: C5 1.340, C8 1.466
C8: O7 1.466, C9 1.498, N11 1.425, H19 1.088
C9: C8 1.498, C10 1.330, H20 1.083
C10: C9 1.330, H21 1.080, H22 1.080
N11: C8 1.425, C12 1.456, C13 1.455
C12: N11 1.456, H23 1.086, H24 1.096, H25 1.089
C13: N11 1.455, H26 1.087, H27 1.089, H28 1.097

Double bonds: C5=O6, C9=C10
Triple bond: C1#C2

Angles: C1–C2–C3 178°, C2–C3–C4 112°, C3–C4–C5 111°, C4–C5–O6 124°, C4–C5–O7 111°, O6–C5–O7 125°, C5–O7–C8 117°, O7–C8–C9 108°, O7–C8–N11 112°, C9–C8–N11 112°, C8–C9–C10 126°, C8–N11–C12 114°, C8–N11–C13 113°, C12–N11–C13 111°